Enthalpies of isomers, calculated (isolated molecules, 298.15 K)

**C16H24N2 (±1.2 kJ/mol)**

isomer	relative enthalpy (kJ/mol)
c1ccc(N[C@H]2CCN[C@H]3CCCCC[C@@H]32)cc1	0
c1ccc(N[C@H]2CCN[C@@H]3CCCCC[C@H]32)cc1	4
c1ccc(N[C@H]2CCN[C@@H]3CCCCC[C@@H]32)cc1	10
c1ccc(N[C@H]2CCN[C@H]3CCCCC[C@H]32)cc1	13

**C5H4BrN (±1.4 kJ/mol)**

isomer	relative enthalpy (kJ/mol)
N#CCC=C=CBr	0
N#CCC#CCBr	4
C#CC[C@H](Br)C#N	10
N#CCC1=C[C@H]1Br	52
C#C/N=C/C=C/Br	88

**C8H8ClNO3 (±2 kJ/mol)**

isomer	relative enthalpy (kJ/mol)
O=C(O)[C@H](O)Nc1ccc(Cl)cc1	0
O=C(Cc1ccco1)O/N=C/CCl	261
C[C@H](O[N+](=O)[O-])c1ccc(Cl)cc1	396

**C11H10F3N5O4 (±4 kJ/mol)**

isomer	relative enthalpy (kJ/mol)
CO[C@H](Cn1ccnc1OC(=O)c1cnnnc1)OC(F)(F)F	0
O=[N+]([O-])[C@](CC(F)(F)F)(Oc1nn[nH]n1)[C@@H](O)c1ccccc1	161